## Calculated vibrations (gas phase, harmonic)

### NC/C=C/[C@@H](C=O)[N+](=O)[O-], C5H8N2O3

Vibrational wavenumbers, cm⁻¹: 42, 50, 52, 95, 130, 204, 213, 256, 281, 339, 354, 457, 508, 632, 723, 740, 804, 860, 911, 952, 986, 1010, 1018, 1083, 1130, 1134, 1185, 1235, 1268, 1308, 1330, 1362, 1382, 1404, 1431, 1500, 1616, 1661, 1719, 1786, 2984, 2989, 3057, 3151, 3156, 3197, 3513, 3602
Zero-point energy: 363.6 kJ/mol
Entropy at 298.15 K (vibrations below 60 cm^-1 counted as 60): 436.8 J/(mol K)
Rotational constants (GHz): 1.768, 0.770, 0.641

### NC/C=C/[C@@H](C=O)c1ccc([N+](=O)[O-])cc1, C11H12N2O3

Vibrational wavenumbers, cm⁻¹: 23, 28, 48, 53, 57, 102, 112, 140, 182, 199, 249, 275, 296, 318, 349, 417, 417, 445, 485, 528, 542, 635, 668, 699, 707, 768, 790, 837, 852, 863, 870, 871, 921, 944, 986, 992, 999, 1012, 1036, 1058, 1121, 1132, 1135, 1155, 1179, 1200, 1207, 1245, 1265, 1311, 1325, 1337, 1346, 1368, 1386, 1414, 1428, 1448, 1511, 1533, 1586, 1647, 1655, 1659, 1726, 1779, 2931, 2997, 3044, 3061, 3145, 3162, 3184, 3190, 3235, 3235, 3505, 3594
Zero-point energy: 575.1 kJ/mol
Entropy at 298.15 K (vibrations below 60 cm^-1 counted as 60): 532.5 J/(mol K)
Rotational constants (GHz): 1.029, 0.218, 0.199

### NC/C=C/[C@@H]([SiH3])C=O, C5H11NOSi

Vibrational wavenumbers, cm⁻¹: 37, 87, 97, 108, 142, 161, 212, 274, 290, 342, 428, 468, 573, 633, 705, 729, 833, 865, 929, 932, 953, 960, 963, 990, 1001, 1052, 1112, 1134, 1155, 1180, 1248, 1309, 1320, 1367, 1420, 1428, 1512, 1657, 1716, 1762, 2247, 2270, 2277, 2927, 2996, 3048, 3059, 3144, 3166, 3503, 3593
Zero-point energy: 396.7 kJ/mol
Entropy at 298.15 K (vibrations below 60 cm^-1 counted as 60): 425.2 J/(mol K)
Rotational constants (GHz): 2.560, 0.804, 0.657

### NC/C=C\[C@@H]([SiH3])C=O, C5H11NOSi

Vibrational wavenumbers, cm⁻¹: 50, 70, 93, 128, 163, 193, 219, 256, 278, 321, 513, 522, 598, 629, 682, 737, 793, 859, 906, 928, 952, 959, 966, 970, 1006, 1041, 1088, 1113, 1116, 1191, 1272, 1298, 1362, 1391, 1418, 1437, 1497, 1663, 1695, 1764, 2249, 2264, 2280, 2927, 3050, 3061, 3100, 3143, 3183, 3493, 3578
Zero-point energy: 397.6 kJ/mol
Entropy at 298.15 K (vibrations below 60 cm^-1 counted as 60): 421.3 J/(mol K)
Rotational constants (GHz): 2.672, 0.956, 0.770

### Nc1ccc([C@@H](C=O)/C=C/CF)cc1, C11H12FNO

Vibrational wavenumbers, cm⁻¹: 32, 42, 57, 71, 96, 118, 152, 206, 254, 270, 288, 316, 373, 399, 416, 448, 505, 530, 602, 617, 646, 701, 744, 752, 827, 832, 837, 850, 932, 955, 974, 991, 999, 1021, 1034, 1041, 1083, 1097, 1146, 1152, 1201, 1210, 1251, 1278, 1305, 1310, 1320, 1337, 1352, 1362, 1412, 1417, 1472, 1517, 1560, 1632, 1658, 1676, 1726, 1774, 2935, 2992, 3057, 3112, 3158, 3166, 3169, 3170, 3183, 3186, 3571, 3674
Zero-point energy: 547.6 kJ/mol
Entropy at 298.15 K (vibrations below 60 cm^-1 counted as 60): 494.7 J/(mol K)
Rotational constants (GHz): 0.833, 0.408, 0.313

### Nc1ccc([C@@H](C=O)/C=C/O)cc1, C10H11NO2

Vibrational wavenumbers, cm⁻¹: 35, 57, 66, 86, 150, 165, 211, 256, 285, 315, 328, 388, 402, 417, 447, 509, 533, 604, 615, 645, 710, 744, 760, 825, 831, 836, 851, 940, 956, 972, 974, 1022, 1034, 1076, 1094, 1141, 1145, 1200, 1212, 1237, 1294, 1308, 1310, 1342, 1349, 1361, 1402, 1416, 1472, 1559, 1632, 1657, 1675, 1725, 1776, 2929, 2982, 3156, 3168, 3169, 3183, 3186, 3216, 3571, 3674, 3824
Zero-point energy: 504.9 kJ/mol
Entropy at 298.15 K (vibrations below 60 cm^-1 counted as 60): 467.8 J/(mol K)
Rotational constants (GHz): 1.211, 0.478, 0.404